# Enthalpies of homolysis, computed (isolated molecules, 298.15 K, some bonds left out, ±0.02 eV)

## OCC(Cl)CF

bond: radicals formed | enthalpy of homolysis (eV)
C-O: hydroxyl radical, [OH] + [CH2]C(Cl)CF | 4.161
C-C: [CH2]O + FC[CH]Cl | 3.768
C-Cl: OC[CH]CF + chlorine atom, [Cl] | 3.730
C-C: OC[CH]Cl + [CH2]F | 3.942
C-F: [CH2]C(Cl)CO + fluorine atom, [F] | 4.817
O-H: [O]CC(Cl)CF + hydrogen atom, [H] | 4.638
C-H: O[CH]C(Cl)CF + hydrogen atom, [H] | 4.094
C-H: OC[C](Cl)CF + hydrogen atom, [H] | 4.291
C-H: OCC(Cl)[CH]F + hydrogen atom, [H] | 4.295

## CCCC(O)CC

C-C: methyl radical, [CH3] + [CH2]CC(O)CC | 3.841
C-C: ethyl radical, [CH2]C + [CH2]C(O)CC | 3.857
C-C: [CH2]CC + CC[CH]O | 3.747
C-O: CC[CH]CCC + hydroxyl radical, [OH] | 4.144
C-C: CCC[CH]O + ethyl radical, [CH2]C | 3.730
C-C: [CH2]C(O)CCC + methyl radical, [CH3] | 3.901
C-H: [CH2]CCC(O)CC + hydrogen atom, [H] | 4.394
C-H: C[CH]CC(O)CC + hydrogen atom, [H] | 4.292
C-H: CC[CH]C(O)CC + hydrogen atom, [H] | 4.335
C-H: CCC[C](O)CC + hydrogen atom, [H] | 4.098
O-H: CCCC([O])CC + hydrogen atom, [H] | 4.593
C-H: C[CH]C(O)CCC + hydrogen atom, [H] | 4.295
C-H: [CH2]CC(O)CCC + hydrogen atom, [H] | 4.363

## COC(=O)CNCCc1ccccc1

C-O: methoxy radical, C[O] + O=[C]CNCCc1ccccc1 | 4.326
C-C: CO[C]=O + [CH2]NCCc1ccccc1 | 3.692
C-N: [CH2]C(=O)OC + [NH]CCc1ccccc1 | 3.436
C-N: COC(=O)C[NH] + [CH2]Cc1ccccc1 | 3.637
C-C: [CH2]NCC(=O)OC + benzyl radical, [CH2]c1ccccc1 | 3.065
C-C: [CH2]CNCC(=O)OC + phenyl radical, [c]1ccccc1 | 4.472
C-H: [CH2]OC(=O)CNCCc1ccccc1 + hydrogen atom, [H] | 4.312
C-H: COC(=O)[CH]NCCc1ccccc1 + hydrogen atom, [H] | 3.453
N-H: COC(=O)C[N]CCc1ccccc1 + hydrogen atom, [H] | 4.195
C-H: COC(=O)CN[CH]Cc1ccccc1 + hydrogen atom, [H] | 3.995
C-H: COC(=O)CNC[CH]c1ccccc1 + hydrogen atom, [H] | 3.862
C-H: COC(=O)CNCCc1[c]cccc1 + hydrogen atom, [H] | 4.883
C-H: COC(=O)CNCCc1c[c]ccc1 + hydrogen atom, [H] | 4.878
C-H: COC(=O)CNCCc1cc[c]cc1 + hydrogen atom, [H] | 4.880

## C=CCC=CCC(C)=O

C-C: vinyl radical, [CH]=C + [CH2]C=CCC(C)=O | 3.719
C-C: allyl radical, [CH2]C=C + [CH]=CCC(C)=O | 3.740
C-C: [CH]=CCC=C + [CH2]C(C)=O | 4.124
C-C: [CH2]C=CCC=C + acetyl radical, C[C]=O | 2.971
C-C: C=CCC=CC[C]=O + methyl radical, [CH3] | 3.651
C-H: [CH]=CCC=CCC(C)=O + hydrogen atom, [H] | 4.841
C-H: C=[C]CC=CCC(C)=O + hydrogen atom, [H] | 4.686
C-H: C=C[CH]C=CCC(C)=O + hydrogen atom, [H] | 3.262
C-H: C=CC[C]=CCC(C)=O + hydrogen atom, [H] | 4.716
C-H: C=CCC=[C]CC(C)=O + hydrogen atom, [H] | 4.712
C-H: C=CCC=C[CH]C(C)=O + hydrogen atom, [H] | 3.473
C-H: [CH2]C(=O)CC=CCC=C + hydrogen atom, [H] | 4.173

## C=Cc1ccc(C)cc1

C-C: vinyl radical, [CH]=C + Cc1cc[c]cc1 | 5.035
C-C: C=Cc1cc[c]cc1 + methyl radical, [CH3] | 4.489
C-H: [CH]=Cc1ccc(C)cc1 + hydrogen atom, [H] | 4.810
C-H: C=[C]c1ccc(C)cc1 + hydrogen atom, [H] | 4.478
C-H: C=Cc1[c]cc(C)cc1 + hydrogen atom, [H] | 4.889
C-H: C=Cc1c[c]c(C)cc1 + hydrogen atom, [H] | 4.880
C-H: [CH2]c1ccc(C=C)cc1 + hydrogen atom, [H] | 3.817

## NC1([N+](=O)[O-])CSCS1

C-N: amino radical, [NH2] + O=[N+]([O-])[C]1CSCS1 | 3.305
N-H: [NH]C1([N+](=O)[O-])CSCS1 + hydrogen atom, [H] | 4.404
C-H: NC1([N+](=O)[O-])[CH]SCS1 + hydrogen atom, [H] | 3.869
C-H: NC1([N+](=O)[O-])CS[CH]S1 + hydrogen atom, [H] | 3.818
C-N: N[C]1CSCS1 + O=[N+][O-] | 2.173

## CP(C)c1cncnn1

C-P: methyl radical, [CH3] + C[P]c1cncnn1 | 3.082
C-P: C[P]C + [c]1cncnn1 | 3.582
C-H: [CH2]P(C)c1cncnn1 + hydrogen atom, [H] | 4.258
C-H: CP(C)c1[c]ncnn1 + hydrogen atom, [H] | 4.600
C-H: CP(C)c1cn[c]nn1 + hydrogen atom, [H] | 4.770

## CC(=O)Nc1ncc(CN)cn1

C-C: methyl radical, [CH3] + NCc1cnc(N[C]=O)nc1 | 3.841
C-N: acetyl radical, C[C]=O + [NH]c1ncc(CN)cn1 | 3.955
C-N: CC([NH])=O + NCc1cn[c]nc1 | 4.890
C-C: CC(=O)Nc1nc[c]cn1 + [CH2]N | 4.275
C-N: [CH2]c1cnc(NC(C)=O)nc1 + amino radical, [NH2] | 3.194
C-H: [CH2]C(=O)Nc1ncc(CN)cn1 + hydrogen atom, [H] | 4.248
N-H: CC(=O)[N]c1ncc(CN)cn1 + hydrogen atom, [H] | 4.591
C-H: CC(=O)Nc1n[c]c(CN)cn1 + hydrogen atom, [H] | 4.620
C-H: CC(=O)Nc1ncc([CH]N)cn1 + hydrogen atom, [H] | 3.507
N-H: CC(=O)Nc1ncc(C[NH])cn1 + hydrogen atom, [H] | 4.361